Calculated positions (Å) and forces (eV/Å, ±0.009), distorted molecules. Atoms in the order of the SMILES, hydrogens last

O=C(Cc1cccs1)NC[SiH3]

Energy above the relaxed shape: 0.225 eV

O1: at (-2.445, 1.077, 1.243); force (0.456, -0.129, 0.036)
C2: at (-1.339, 0.607, 1.011); force (-0.839, -0.604, -0.811)
C3: at (-0.110, 1.110, 1.708); force (1.135, 0.425, 0.096)
C4: at (1.224, 0.701, 1.136); force (-1.122, 1.820, -1.006)
C5: at (2.015, -0.322, 1.437); force (0.990, -1.144, 0.149)
C6: at (3.161, -0.417, 0.589); force (0.582, -2.072, 1.586)
C7: at (3.232, 0.529, -0.332); force (0.525, 1.662, -1.753)
S8: at (1.901, 1.595, -0.203); force (-0.483, 0.218, 0.048)
N9: at (-1.137, -0.414, 0.120); force (-1.768, 0.439, 0.002)
C10: at (-2.262, -0.959, -0.709); force (1.028, 0.634, 1.002)
Si11: at (-2.050, -0.560, -2.521); force (0.237, 0.845, 0.378)
H12: at (-0.176, 2.200, 1.748); force (-0.118, -0.144, -0.005)
H13: at (-0.115, 0.765, 2.731); force (-0.296, -0.125, 0.384)
H14: at (1.810, -1.006, 2.232); force (-0.073, -0.323, 0.320)
H15: at (3.918, -1.187, 0.720); force (-0.186, 0.172, -0.078)
H16: at (4.011, 0.721, -1.084); force (-0.553, -0.222, 0.560)
H17: at (-0.203, -0.651, -0.080); force (0.949, -0.377, -0.313)
H18: at (-3.140, -0.474, -0.305); force (-0.304, 0.066, 0.020)
H19: at (-2.346, -2.017, -0.510); force (-0.066, -0.360, -0.035)
H20: at (-0.745, -1.056, -2.931); force (0.342, -0.161, -0.226)
H21: at (-3.104, -1.168, -3.294); force (-0.451, -0.330, -0.372)
H22: at (-2.086, 0.919, -2.700); force (0.019, -0.289, 0.016)

CC(C)[C@H](O)[C@@H](O)COC(F)(F)F

Energy above the relaxed shape: 0.822 eV

C1: at (-2.822, 0.531, -1.161); force (-0.030, 0.002, 0.002)
C2: at (-1.323, 0.498, -0.887); force (0.003, 0.015, 0.019)
C3: at (-0.665, 1.799, -1.334); force (-0.025, 0.023, 0.017)
C4: at (-1.078, 0.189, 0.587); force (-0.026, 0.018, -0.025)
O5: at (-1.707, 1.194, 1.363); force (0.023, -0.007, -0.014)
C6: at (0.387, 0.110, 0.989); force (0.039, -0.009, 0.033)
O7: at (0.376, -0.208, 2.374); force (-0.019, 0.010, -0.037)
C8: at (1.147, -0.942, 0.216); force (-0.282, 0.007, -0.087)
O9: at (2.471, -0.960, 0.784); force (0.323, -1.260, -0.196)
C10: at (3.307, -1.860, 0.255); force (-0.525, -1.588, 0.230)
F11: at (2.768, -3.364, 0.405); force (1.576, 4.414, -0.478)
F12: at (4.466, -1.768, 0.882); force (-0.851, -0.741, -0.288)
F13: at (3.516, -1.658, -1.050); force (-0.373, -0.845, 0.776)
H14: at (-3.300, -0.400, -0.857); force (0.006, 0.010, -0.001)
H15: at (-3.011, 0.679, -2.224); force (0.004, -0.006, 0.008)
H16: at (-3.290, 1.346, -0.611); force (0.011, -0.010, -0.010)
H17: at (-0.897, -0.331, -1.461); force (0.002, -0.015, -0.010)
H18: at (-0.929, 2.015, -2.369); force (0.005, -0.001, 0.003)
H19: at (-1.009, 2.626, -0.714); force (0.010, -0.018, -0.014)
H20: at (0.423, 1.758, -1.273); force (0.013, 0.002, -0.004)
H21: at (-1.527, -0.786, 0.817); force (0.004, -0.014, 0.001)
H22: at (-1.443, 1.041, 2.274); force (-0.007, -0.004, 0.012)
H23: at (0.859, 1.083, 0.836); force (0.002, 0.029, -0.001)
H24: at (1.284, -0.233, 2.682); force (0.015, -0.005, 0.039)
H25: at (0.688, -1.921, 0.344); force (0.076, -0.003, 0.006)
H26: at (1.215, -0.688, -0.841); force (0.025, -0.007, 0.021)

CS[C@H]1CC[C@@H](C(=O)O)C1

Energy above the relaxed shape: 0.430 eV

C1: at (1.715, -1.312, 1.738); force (-0.627, -1.015, -0.301)
S2: at (1.514, -1.165, -0.035); force (0.058, 0.339, -0.498)
C3: at (1.212, 0.649, -0.229); force (0.569, -1.480, 0.311)
C4: at (0.745, 0.881, -1.638); force (1.047, -1.940, -1.103)
C5: at (-0.689, 0.436, -1.648); force (-2.036, 0.147, -0.555)
C6: at (-1.206, 0.618, -0.168); force (0.711, -1.452, -0.895)
C7: at (-1.738, -0.665, 0.466); force (-1.192, 0.787, -3.328)
O8: at (-1.630, -0.994, 1.581); force (0.583, -0.788, 3.007)
O9: at (-2.529, -1.361, -0.410); force (0.831, 1.377, -0.752)
C10: at (0.026, 1.069, 0.567); force (-0.397, 3.178, 1.950)
H11: at (2.420, -0.613, 2.112); force (0.628, 0.602, 0.344)
H12: at (0.750, -1.217, 2.225); force (0.025, 0.044, 0.164)
H13: at (2.088, -2.333, 1.885); force (-0.053, 0.309, 0.098)
H14: at (2.137, 1.146, 0.028); force (0.108, 0.255, 0.073)
H15: at (0.843, 1.892, -1.861); force (0.012, 1.918, -0.293)
H16: at (1.353, 0.355, -2.422); force (-0.438, 0.270, 0.807)
H17: at (-0.835, -0.586, -2.003); force (0.289, 0.019, 0.362)
H18: at (-1.317, 1.022, -2.358); force (0.484, -0.145, 0.557)
H19: at (-2.004, 1.331, -0.123); force (-0.448, 0.361, 0.087)
H20: at (-2.882, -2.102, 0.046); force (-0.441, -1.053, 0.796)
H21: at (-0.024, 0.799, 1.646); force (0.326, -0.012, -0.816)
H22: at (0.037, 2.235, 0.573); force (-0.037, -1.720, -0.011)